## Electron affinities of radicals, computed (gas phase, 298.15 K, machine-learned potential, ±0.5 kcal/mol)

| radical | anion | electron affinity (kcal/mol) |
| --- | --- | --- |
| CC(C)C=C[CH]C#N | CC(C)C=C[CH-]C#N | 39.3 |